Calculated bonds broken and formed (gas phase, 298.15 K, bond dissociation enthalpies in kcal/mol, ±0.6 kcal/mol)

CC(=O)Nc1cncc(C(C)C)c1 + C (methane) -> CC(=O)Nc1cncc(C)c1 + CCC (propane)
Broken: C-C in CC(=O)Nc1cncc(C(C)C)c1 101.8, C-H in C (methane) 104.7
Formed: C-C in CC(=O)Nc1cncc(C)c1 104.0, C-H in CCC (propane) 98.4
ΔH = 206.5 - 202.4 = 4.1 kcal/mol